Esterification with methanol with CO by substituent (calculated, isolated molecules, 298.15 K, ±3 kJ/mol)

{"substituent": "cyano", "molecule": "N#CCCC(C#N)C(=O)O", "product": "COC(=O)C(C#N)CCC#N + O", "reaction_enthalpy_kj_per_mol": -24.8}
{"substituent": "2-hydroxyethyl", "molecule": "N#CCCC(CCO)C(=O)O", "product": "COC(=O)C(CCO)CCC#N + O", "reaction_enthalpy_kj_per_mol": -24.8}
{"substituent": "methylsulfonyl", "molecule": "CS(=O)(=O)C(CCC#N)C(=O)O", "product": "COC(=O)C(CCC#N)S(C)(=O)=O + O", "reaction_enthalpy_kj_per_mol": -24.8}
{"substituent": "chloro", "molecule": "N#CCCC(Cl)C(=O)O", "product": "COC(=O)C(Cl)CCC#N + O", "reaction_enthalpy_kj_per_mol": -24.1}
{"substituent": "carboxy", "molecule": "N#CCCC(C(=O)O)C(=O)O", "product": "COC(=O)C(CCC#N)C(=O)O + O", "reaction_enthalpy_kj_per_mol": -24.1}
{"substituent": "2-oxopropyl", "molecule": "CC(=O)CC(CCC#N)C(=O)O", "product": "COC(=O)C(CCC#N)CC(C)=O + O", "reaction_enthalpy_kj_per_mol": -21.8}
{"substituent": "H", "molecule": "N#CCCCC(=O)O", "product": "COC(=O)CCCC#N + O", "reaction_enthalpy_kj_per_mol": -21.2}